**Conformers of C=C/C(=C\P(C)C)C1CC1, computed (isolated molecules, atoms numbered as in the SMILES, hydrogens last, ±0.4 kJ/mol)**

{"conformer": "1", "shape": "C1-C2-C3-C4 -178°; C3-C4-P5-C6 129°; C2-C3-C8-C9 -151°", "energy_above_the_lowest_kj_per_mol": 0.00}
{"conformer": "2", "shape": "C1-C2-C3-C4 171°; C3-C4-P5-C6 158°; C2-C3-C8-C9 86°", "energy_above_the_lowest_kj_per_mol": 1.04}
{"conformer": "3", "shape": "C1-C2-C3-C4 -46°; C3-C4-P5-C6 111°; C2-C3-C8-C9 36°", "energy_above_the_lowest_kj_per_mol": 12.83}
{"conformer": "4", "shape": "C1-C2-C3-C4 -43°; C3-C4-P5-C6 109°; C2-C3-C8-C9 -84°", "energy_above_the_lowest_kj_per_mol": 16.34}
{"conformer": "5", "shape": "C1-C2-C3-C4 -39°; C3-C4-P5-C6 -61°; C2-C3-C8-C9 154°", "energy_above_the_lowest_kj_per_mol": 16.90}